## Acidities (computed, isolated molecules, 298.15 K, from a machine-learned potential, ±0.6 kcal/mol)

### CN(C)c1c[nH]c(-c2ccccc2)n1

ion formed: atom, deprotonation enthalpy (kcal/mol)
- CN(C)c1c[n-]c(-c2ccccc2)n1: N, 342.0

### CC(=O)Oc1ccc2nc(O)[nH]c2c1

- CC(=O)Oc1ccc2nc([O-])[nH]c2c1: O, 328.4
- CC(=O)Oc1ccc2nc(O)[n-]c2c1: N, 333.1
- [CH2-]C(=O)Oc1ccc2nc(O)[nH]c2c1: C, 361.6

### O=C(NC12CCCC1COCS2)n1ccc(F)c1

- O=C([N-]C12CCCC1COCS2)n1ccc(F)c1: N, 333.9

### CC(C)(C)c1ncccc1C(=O)O

- CC(C)(C)c1ncccc1C(=O)[O-]: O, 332.9

### O=C(NC1CCc2cscc2C1)NC1(F)CNSC1

- O=C([N-]C1(F)CNSC1)NC1CCc2cscc2C1: N, 341.6
- O=C([N-]C1CCc2cscc2C1)NC1(F)CNSC1: N, 343.7
- O=C(NC1CCc2cscc2C1)NC1(F)C[N-]SC1: N, 364.5

### CC(=O)NC1CCC(=O)C(CO)C1

- CC(=O)[N-]C1CCC(=O)C(CO)C1: N, 346.2
- CC(=O)NC1CCC(=O)[C-](CO)C1: C, 349.3
- CC(=O)NC1C[CH-]C(=O)C(CO)C1: C, 352.2
- [CH2-]C(=O)NC1CCC(=O)C(CO)C1: C, 364.5
- CC(=O)NC1CCC(=O)C(C[O-])C1: O, 368.6

### NC(=O)CNC(=O)NCCO

- NC(=O)C[N-]C(=O)NCCO: N, 338.6
- NC(=O)CNC(=O)[N-]CCO: N, 339.5
- [NH-]C(=O)CNC(=O)NCCO: N, 348.0
- NC(=O)[CH-]NC(=O)NCCO: C, 354.5
- NC(=O)CNC(=O)NCC[O-]: O, 355.4